Reaction thermochemistry (computed, isolated molecules, 298.15 K, ±0.5 to 1.2 kcal/mol)

{"reaction": "CC(C)(C)c1ccc2nc(C#N)[nH]c2c1 + O[N+](=O)[O-] (nitric acid) → CC(C)(C)c1ccc2nc(C#N)[nH]c2c1[N+](=O)[O-] + O (water)", "delta_h_kcal_per_mol": -22.1}
{"reaction": "CC(C)(C)c1ccc2nc(C#N)[nH]c2c1 + O[N+](=O)[O-] (nitric acid) → CC(C)(C)c1cc2[nH]c(C#N)nc2cc1[N+](=O)[O-] + O (water)", "delta_h_kcal_per_mol": -21.6}
{"reaction": "COc1ccc(PCB(O)O)cc1 + ClCl (chlorine) → OB(O)CPc1ccc(OCCl)cc1 + Cl (hydrogen chloride)", "delta_h_kcal_per_mol": -29.7}
{"reaction": "COc1ccc(PCB(O)O)cc1 + ClCl (chlorine) → COc1ccc(PCB(O)O)c(Cl)c1 + Cl (hydrogen chloride)", "delta_h_kcal_per_mol": -29.9}
{"reaction": "CC(=O)Nc1cccc(C(=O)OCC=O)c1 + OO (hydrogen peroxide) → CC(=O)Nc1cccc(C(=O)OCC(=O)O)c1 + O (water)", "delta_h_kcal_per_mol": -88.3}
{"reaction": "CC(=O)Nc1cccc(C(=O)OCC=O)c1 + ClCl (chlorine) → CC(=O)Nc1cccc(C(=O)OCC=O)c1Cl + Cl (hydrogen chloride)", "delta_h_kcal_per_mol": -24.7}
{"reaction": "Cc1ccc(C2NC2N(C)C)cc1 + ClCl (chlorine) → Cc1ccc(C2NC2(Cl)N(C)C)cc1 + Cl (hydrogen chloride)", "delta_h_kcal_per_mol": -32.6}
{"reaction": "Cc1ccc(C2NC2N(C)C)cc1 + ClCl (chlorine) → Cc1ccc(C2NC2N(C)C)cc1Cl + Cl (hydrogen chloride)", "delta_h_kcal_per_mol": -30.6}
{"reaction": "CC(=O)C(c1nc(N)c(Cl)c(Br)c1NC(=O)CCO)[N+](=O)[O-] + CO (methanol) → COC(C)(O)C(c1nc(N)c(Cl)c(Br)c1NC(=O)CCO)[N+](=O)[O-]", "delta_h_kcal_per_mol": -6.2}
{"reaction": "CC(=O)C(c1nc(N)c(Cl)c(Br)c1NC(=O)CCO)[N+](=O)[O-] → CC(=O)C(c1nc(N)c(Cl)c(Br)c1NC(=O)CC=O)[N+](=O)[O-] + [H][H] (hydrogen)", "delta_h_kcal_per_mol": 20.3}
{"reaction": "CC(=O)Oc1cccc(NCCN)c1 + O[N+](=O)[O-] (nitric acid) → CC(=O)Oc1cc(NCCN)ccc1[N+](=O)[O-] + O (water)", "delta_h_kcal_per_mol": -28.2}
{"reaction": "CC(=O)Oc1cccc(NCCN)c1 + ClCl (chlorine) → CC(=O)Oc1cccc(NC(Cl)CN)c1 + Cl (hydrogen chloride)", "delta_h_kcal_per_mol": -35.9}
{"reaction": "CC(=O)NC1CC1 (acetamidocyclopropane) + [H][H] (hydrogen) → CCCNC(C)=O", "delta_h_kcal_per_mol": -37.7}
{"reaction": "CC(=O)NC1CC1 (acetamidocyclopropane) + [H][H] (hydrogen) → CC(=O)NC(C)C", "delta_h_kcal_per_mol": -40.4}
{"reaction": "N#CCBCCl + O (water) → N#CCBCO + Cl (hydrogen chloride)", "delta_h_kcal_per_mol": 7.7}